## Bonds broken and formed (computed, isolated molecules, 298.15 K, bond dissociation enthalpies in kJ/mol, from a machine-learned potential, ±1.9 kJ/mol)

CC(=O)OCC(F)F + CCl → CCC(=O)OCC(F)F + Cl
Broken: C-H in CC(=O)OCC(F)F 412.7, C-Cl in CCl 349.7
Formed: C-C in CCC(=O)OCC(F)F 363.0, H-Cl in Cl 431.1
ΔH = 762.4 - 794.1 = -31.7 kJ/mol

CC(=O)OCCN + Cl → CC(=O)OCCCl + N
Broken: C-N in CC(=O)OCCN 364.3, Cl-H in Cl 431.1
Formed: C-Cl in CC(=O)OCCCl 354.4, N-H in N 448.6
ΔH = 795.4 - 803.0 = -7.6 kJ/mol

CC(=O)OCN + N → NCN + CC(=O)O
Broken: C-O in CC(=O)OCN 362.5, N-H in N 448.6
Formed: C-N in NCN 342.5, O-H in CC(=O)O 457.3
ΔH = 811.1 - 799.8 = 11.3 kJ/mol

CC(=O)OCP(C)C + Br → CC(=O)OCBr + CPC
Broken: C-P in CC(=O)OCP(C)C 297.4, Br-H in Br 364.7
Formed: C-Br in CC(=O)OCBr 276.8, P-H in CPC 335.3
ΔH = 662.1 - 612.1 = 50.0 kJ/mol

C#CC(C)OC(C)=O + [H][H] → C#CC(C)OC=O + C
Broken: C-C in C#CC(C)OC(C)=O 394.7, H-H in [H][H] 435.4
Formed: C-H in C#CC(C)OC=O 413.7, C-H in C 438.0
ΔH = 830.1 - 851.7 = -21.6 kJ/mol